Conformers (calculated, gas phase, atoms numbered as in the SMILES, hydrogens last, ±0.1 kcal/mol):

CC/C=N\CSC:

conformer,shape,energy above the lowest (kcal/mol)
1,C1-C2-C3-N4 -119°; C3-N4-C5-S6 78°; N4-C5-S6-C7 63°,0.00
2,C1-C2-C3-N4 -102°; C3-N4-C5-S6 -87°; N4-C5-S6-C7 -62°,0.40
3,C1-C2-C3-N4 -90°; C3-N4-C5-S6 -113°; N4-C5-S6-C7 68°,1.02
4,C1-C2-C3-N4 -118°; C3-N4-C5-S6 80°; N4-C5-S6-C7 173°,1.71

CC/C=N/C[N+](=O)[O-]:

conformer,shape,energy above the lowest (kcal/mol)
1,C1-C2-C3-N4 0°; C3-N4-C5-N6 -111°; N4-C5-N6-O7 -138°,0.00
2,C1-C2-C3-N4 117°; C3-N4-C5-N6 111°; N4-C5-N6-O7 -44°,0.39
3,C1-C2-C3-N4 122°; C3-N4-C5-N6 -110°; N4-C5-N6-O7 48°,0.54
4,C1-C2-C3-N4 0°; C3-N4-C5-N6 179°; N4-C5-N6-O7 -89°,1.91